## Isomers of C9H10O2, calculated (gas phase, 298.15 K, ±0.9 kJ/mol)

isomer,ΔH relative to the lowest isomer listed (kJ/mol)
C#CC[C@@H]1C(=O)OC[C@@H]1C=C,3.6
C#CC[C@@H]1C(=O)OC[C@H]1C=C,0.0